**Bond dissociation enthalpies of O=S(=O)(Nc1ccsn1)C1CCC2NCCC2C1, computed (isolated molecules, 298.15 K, from a machine-learned potential, ±3 kJ/mol)**

| bond | radicals formed | bond dissociation enthalpy (kJ/mol) |
| --- | --- | --- |
| N-S | O=[S](=O)C1CCC2NCCC2C1 + [NH]c1ccsn1 | 265 |
| C-N | [NH]S(=O)(=O)C1CCC2NCCC2C1 + [c]1ccsn1 | 435 |
| C-S | O=[S](=O)Nc1ccsn1 + [CH]1CCC2NCCC2C1 | 320 |
| N-H | O=S(=O)([N]c1ccsn1)C1CCC2NCCC2C1 + [H] | 396 |
| C-H | O=S(=O)(Nc1[c]csn1)C1CCC2NCCC2C1 + [H] | 496 |
| C-H | O=S(=O)(Nc1c[c]sn1)C1CCC2NCCC2C1 + [H] | 491 |
| C-H | O=S(=O)(Nc1ccsn1)[C]1CCC2NCCC2C1 + [H] | 404 |
| C-H | O=S(=O)(Nc1ccsn1)C1[CH]CC2NCCC2C1 + [H] | 412 |
| C-H | O=S(=O)(Nc1ccsn1)C1C[CH]C2NCCC2C1 + [H] | 417 |
| C-H | O=S(=O)(Nc1ccsn1)C1CC[C]2NCCC2C1 + [H] | 384 |
| N-H | O=S(=O)(Nc1ccsn1)C1CCC2[N]CCC2C1 + [H] | 384 |
| C-H | O=S(=O)(Nc1ccsn1)C1CCC2N[CH]CC2C1 + [H] | 384 |
| C-H | O=S(=O)(Nc1ccsn1)C1CCC2NC[CH]C2C1 + [H] | 411 |
| C-H | O=S(=O)(Nc1ccsn1)C1CCC2NCC[C]2C1 + [H] | 402 |
| C-H | O=S(=O)(Nc1ccsn1)C1[CH]C2CCNC2CC1 + [H] | 416 |